Geometry and vibrations of O=C[C@@H]1Cc2occc2O1, C7H6O3 (computed, gas phase, Å, at the energy minimum):

Frequencies (harmonic, cm-1): 58, 87, 154, 230, 319, 416, 429, 566, 602, 653, 664, 720, 732, 789, 840, 848, 916, 921, 1006, 1034, 1044, 1078, 1111, 1161, 1169, 1265, 1267, 1313, 1325, 1380, 1390, 1496, 1513, 1516, 1688, 1784, 2962, 3049, 3104, 3115, 3274, 3294
Zero-point energy: 313 kJ/mol
Entropy at 298.15 K (vibrations below 60 cm^-1 counted as 60): 373.7 J/(mol K)
Rotational constants (GHz): 3.240, 0.994, 0.882

16
O=C[C@@H]1Cc2occc2O1 C7H6O3
O 1.644 2.754 0.353
C 1.775 1.582 0.109
C 0.921 0.853 -0.915
C -0.588 1.157 -0.682
C -0.878 -0.058 0.121
O -1.955 -0.569 0.766
C -1.601 -1.855 1.076
C -0.352 -2.175 0.629
C 0.093 -0.977 0.003
O 1.159 -0.570 -0.751
H 2.540 0.958 0.601
H 1.264 1.126 -1.912
H -1.155 1.192 -1.614
H -0.685 2.113 -0.171
H -2.328 -2.410 1.638
H 0.145 -3.120 0.747